Conformers, calculated (isolated molecules, atoms numbered as in the SMILES, hydrogens last, ±0.1 kcal/mol):

O[C@H]1CCCC[C@H](CC[C@@]23CCCC[C@H]2CCC3)N1:

conformer: shape, ΔE (kcal/mol)
1: H20-O1-C2-C3 -157°; C6-C7-C8-C9 55°; C7-C8-C9-C10 168°; C8-C9-C10-C11 51°; C9 on C10 axial; C18 on C10 equatorial; C16 on C15 equatorial, 0.00
2: H20-O1-C2-C3 -170°; C6-C7-C8-C9 64°; C7-C8-C9-C10 61°; C8-C9-C10-C11 42°; C9 on C10 axial; C18 on C10 equatorial; C16 on C15 equatorial, 0.51
3: H20-O1-C2-C3 -48°; C6-C7-C8-C9 168°; C7-C8-C9-C10 164°; C8-C9-C10-C11 54°; C9 on C10 axial; C18 on C10 equatorial; C16 on C15 equatorial, 2.24
4: H20-O1-C2-C3 -163°; C6-C7-C8-C9 53°; C7-C8-C9-C10 167°; C8-C9-C10-C11 52°; C9 on C10 axial; C18 on C10 equatorial; C16 on C15 equatorial, 2.86
5: H20-O1-C2-C3 -51°; C6-C7-C8-C9 60°; C7-C8-C9-C10 66°; C8-C9-C10-C11 43°; C9 on C10 axial; C18 on C10 equatorial; C16 on C15 equatorial, 4.57

O[C@H]1CCCC[C@]1(O)Oc1ccccc1:

1: H16-O1-C2-C3 176°; C6-C7-O8-H26 161°; C6-C7-O9-C10 51°; C7-O9-C10-C11 -143°; O1 on C2 equatorial; O8 on C7 axial; O9 on C7 equatorial; hydrogen bond O8-H···O1 2.18 Å, 0.00
2: H16-O1-C2-C3 175°; C6-C7-O8-H26 161°; C6-C7-O9-C10 49°; C7-O9-C10-C11 -127°; O1 on C2 equatorial; O8 on C7 axial; O9 on C7 equatorial; hydrogen bond O8-H···O1 2.17 Å, 0.08
3: H16-O1-C2-C3 165°; C6-C7-O8-H26 155°; C6-C7-O9-C10 176°; C7-O9-C10-C11 -75°; O1 on C2 equatorial; O8 on C7 axial; O9 on C7 equatorial; hydrogen bond O8-H···O1 2.09 Å, 1.79
4: H16-O1-C2-C3 -172°; C6-C7-O8-H26 -46°; C6-C7-O9-C10 -169°; C7-O9-C10-C11 -44°; O1 on C2 axial; O8 on C7 equatorial; O9 on C7 axial, 2.64
5: H16-O1-C2-C3 38°; C6-C7-O8-H26 166°; C6-C7-O9-C10 52°; C7-O9-C10-C11 -145°; O1 on C2 equatorial; O8 on C7 axial; O9 on C7 equatorial; hydrogen bond O8-H···O1 2.13 Å, 3.49

O[C@H]1CCCC[C@H]1O[C@@]1(C(F)F)CCOCN1:

1: H18-O1-C2-C3 -173°; C6-C7-O8-C9 -124°; C7-O8-C9-C10 -66°; O8-C9-C10-F11 -52°; O1 on C2 axial; O8 on C7 equatorial; O8 on C9 axial; C10 on C9 equatorial, 0.00
2: H18-O1-C2-C3 59°; C6-C7-O8-C9 -115°; C7-O8-C9-C10 69°; O8-C9-C10-F11 175°; O1 on C2 axial; O8 on C7 equatorial; O8 on C9 axial; C10 on C9 equatorial, 1.34
3: H18-O1-C2-C3 -99°; C6-C7-O8-C9 -129°; C7-O8-C9-C10 77°; O8-C9-C10-F11 -74°; O1 on C2 equatorial; O8 on C7 axial; O8 on C9 equatorial; C10 on C9 axial; hydrogen bond O1-H···N17 2.03 Å, 2.39
4: H18-O1-C2-C3 -134°; C6-C7-O8-C9 -124°; C7-O8-C9-C10 62°; O8-C9-C10-F11 179°; hydrogen bond O1-H···N17 2.04 Å, 2.63
5: H18-O1-C2-C3 -57°; C6-C7-O8-C9 -110°; C7-O8-C9-C10 -73°; O8-C9-C10-F11 -67°; O1 on C2 equatorial; O8 on C7 axial; O8 on C9 equatorial; C10 on C9 axial, 4.61